Computed geometry (isolated molecules, Å, at the energy minimum):

C(#C[C@]12CCCCN[C@@H]1COCCN2)c1ccccn1, C16H21N3O:

41
C16H21N3O
H -4.959 4.189 0.165
C 2.124 0.868 -2.318
C -2.911 3.762 -0.370
H 1.263 -3.075 2.779
C -4.187 3.439 0.073
H 1.347 -0.457 -3.796
C -2.337 1.452 -0.112
H 1.570 -0.692 3.457
H 2.794 -1.845 1.579
N 2.304 -0.964 1.528
H 2.211 1.644 -3.079
H 3.108 0.406 -2.189
C 0.496 -2.322 2.567
O 1.702 1.517 -1.134
H -0.622 -3.753 1.440
H -0.954 2.941 -0.799
H 1.415 -3.169 0.039
H 0.374 -1.980 -2.364
N -3.566 1.128 0.317
C 0.467 -2.626 -0.003
H -5.441 1.830 0.753
C -0.286 -2.721 1.322
C 1.099 -0.148 -2.779
H 2.846 -1.051 -0.440
H -2.658 4.779 -0.636
C -4.458 2.116 0.402
H 3.182 1.175 0.270
C -1.353 0.415 -0.210
H -1.187 -2.109 1.250
H -0.180 -2.322 3.426
C -1.965 2.755 -0.464
H 0.128 0.363 -2.804
C 2.036 -0.613 0.145
H 0.477 -0.196 2.178
C 2.139 0.914 0.067
H 1.524 1.350 0.854
C 1.190 -0.968 2.472
N 1.071 -1.362 -1.967
C 0.756 -1.207 -0.530
C -0.415 -0.339 -0.328
H -0.143 -3.124 -0.761

Rotational constants (GHz): 0.500, 0.241, 0.199

C(#C[C@]12CCNC[C@H]1CCNC2)n1cnc2ccncc21, C16H19N5:

40
C16H19N5
C 0.817 1.016 -0.795
N 1.496 -1.203 -4.611
H -1.922 -1.390 3.182
H -2.196 0.798 2.535
H 1.561 0.395 2.445
H 0.409 -1.696 1.256
C 2.015 2.583 -2.245
C 2.570 0.880 -5.250
H 0.675 -1.346 -2.717
C 2.158 -0.422 -5.491
C -1.592 -1.668 0.459
H -2.318 0.850 -0.369
C -1.740 0.997 1.564
H -0.089 -1.750 4.757
H 0.553 1.817 2.718
N 1.421 1.369 -1.952
N -2.680 0.580 0.539
C -0.365 0.292 1.492
C 0.280 0.679 0.232
H -1.802 -2.735 0.561
C 1.204 -0.708 -3.413
C 1.579 0.589 -3.091
H 0.839 0.398 4.754
H -3.559 -1.129 -0.253
C -2.888 -0.865 0.563
N 2.525 2.647 -3.440
C 2.265 1.402 -3.997
C 0.544 0.726 2.658
H -1.171 -1.519 -0.539
C 0.116 0.124 3.986
H -0.859 0.529 4.294
N 0.095 -1.326 3.858
C -0.556 -1.247 1.503
H 2.024 3.370 -1.510
H 3.098 1.454 -5.996
H -0.955 -2.834 2.878
H -1.587 2.074 1.492
C -0.920 -1.744 2.899
H -3.410 -1.105 1.492
H 2.367 -0.884 -6.446

Rotational constants (GHz): 0.658, 0.156, 0.145

C(#C[C@]12CO[C@H]1CCCO2)[C@@H]1O[C@H](/N=N/c2cscn2)CS1, C14H15N3O3S2:

37
C14H15N3O3S2
N 0.965 -5.463 -4.162
C 3.033 -1.288 -1.569
C -2.377 3.655 1.109
S 3.178 0.434 -1.027
H -2.818 1.152 2.321
H 1.528 2.737 3.112
H 3.136 -1.962 -0.722
S -0.062 -6.962 -2.357
H -2.981 4.098 3.100
O -0.395 2.844 3.962
H 1.212 1.222 -2.196
C 1.620 -1.386 -2.142
H 0.121 -4.950 -0.958
C 0.528 -6.667 -3.948
H 0.521 -7.445 -4.695
C -3.099 3.282 2.388
C -0.276 2.845 1.845
H -2.434 2.845 0.372
O -1.016 3.959 1.395
H 0.767 4.372 3.073
C -0.997 2.020 2.941
H -0.580 1.010 2.987
N 1.263 -3.368 -3.101
C 1.353 0.685 -1.255
H 1.594 -1.054 -3.185
N 1.130 -2.750 -2.027
H -2.785 4.557 0.660
H -2.846 1.791 3.960
C 0.839 -4.717 -3.023
C 0.772 1.436 -0.157
H 3.775 -1.519 -2.328
C 0.304 -5.357 -1.937
C -2.503 1.994 2.944
C 0.598 3.300 3.018
O 0.782 -0.597 -1.334
H -4.164 3.152 2.194
C 0.312 2.098 0.741

Rotational constants (GHz): 0.440, 0.079, 0.072